**Electron affinities of radicals, calculated (isolated molecules, 298.15 K, ±0.02 eV)**

radical,anion,electron affinity (eV)
[NH]Cc1ccccc1F,[NH-]Cc1ccccc1F,1.089
Cc1ccccc1[NH],Cc1ccccc1[NH-],1.615
Cc1ccccc1C[O],Cc1ccccc1C[O-],2.151
[NH]c1ccccc1C=O,[NH-]c1ccccc1C=O,2.356
Cc1ccccc1[S],Cc1ccccc1[S-],2.383
N#Cc1ccccc1[NH],N#Cc1ccccc1[NH-],2.422
Fc1ccccc1[S],Fc1ccccc1[S-],2.513
N#Cc1ccccc1[O],N#Cc1ccccc1[O-],3.053